Isomers (computed, isolated molecules, 298.15 K)

C17H29N3 (±1.3 kJ/mol)

isomer: relative enthalpy (kJ/mol)
- CC(C)[C@H]1C[C@H](N(C)C)[C@@H]2c3cn[nH]c3CCCC[C@@H]21: 0.0
- CC(C)[C@H]1C[C@H](N(C)C)[C@H]2c3cn[nH]c3CCCC[C@H]21: 8.2
- CC(C)[C@H]1C[C@@H](N(C)C)[C@H]2c3cn[nH]c3CCCC[C@H]21: 18.4
- CC(C)[C@H]1C[C@H](N(C)C)[C@@H]2c3cn[nH]c3CCCC[C@H]21: 27.0

C11H15NO (±1 kJ/mol)

- c1[nH]cc2c1OC[C@H]1CCCC[C@H]21: 0.0
- c1[nH]cc2c1OC[C@H]1CCCC[C@@H]21: 1.2

C16H21N3O2 (±1.3 kJ/mol)

- N#Cc1ccnc(CO[C@]23CCCC[C@H]2NCC3)c1CO: 0.0
- N#Cc1ccnc(CO[C@]23CCCC[C@@H]2NCC3)c1CO: 9.7

C10H14BrNOS (±1 kJ/mol)

- CC(=O)N[C@H]1[C@H](Br)[C@@H]2S[C@H]3CC[C@H]3[C@H]12: 0.0
- CC(=O)N[C@H]1[C@H](Br)[C@H]2S[C@@H]3CC[C@@H]3[C@@H]12: 3.3
- CC(=O)N[C@H]1[C@H](Br)[C@@H]2S[C@H]3CC[C@@H]3[C@H]12: 74.2
- CC(=O)N[C@H]1[C@H](Br)[C@H]2S[C@@H]3CC[C@@H]3[C@H]12: 75.0

C6H8ClNO (±1.7 kJ/mol)

- CC(=O)C[C@H](Cl)CC#N: 0.0
- OCc1ccc(CCl)[nH]1: 18.1
- N#CC[C@H](CCl)CC=O: 28.5
- N#CCCC[C@H](Cl)C=O: 38.2
- NC(=O)[C@H]1C=C(CCl)C1: 72.2
- C=CCCC(=O)/N=C\Cl: 86.2
- C=C[C@](O)(C#N)CCCl: 87.5
- C=C[C@H](Cl)N/C=C\C=O: 99.5
- N#CCC[C@H](Cl)[C@H]1CO1: 121.4
- N#CC[C@H](Cl)C[C@H]1CO1: 123.7
- CC(=O)NCC#CCCl: 126.5
- C#CCCC(=N)OCCl: 195.1

C8H12F2N2O4 (±1.1 kJ/mol)

- CCN1C[C@H](F)[C@](O)(C(=O)NC(=O)O)[C@H]1F: 0.0
- CCN1C[C@H](F)[C@](O)(C(=O)NC(=O)O)[C@@H]1F: 0.2
- CCN1C[C@H](F)[C@@](O)(C(=O)NC(=O)O)[C@@H]1F: 2.4
- CCN1C[C@H](F)[C@@](O)(C(=O)NC(=O)O)[C@H]1F: 5.6

C6H11NOSi (±1.7 kJ/mol)

- CC(=O)N/C=C/C=C/[SiH3]: 0.0
- C=C([SiH3])/C=C/NC(C)=O: 7.5
- COCc1ccc([SiH3])[nH]1: 29.7
- C=C(C)[C@H]1C(=O)N[C@@H]1[SiH3]: 50.8
- CC(=O)N[C@H]1C=C([SiH3])C1: 61.5
- CC(C)c1cc([SiH3])no1: 82.9

C6H10O2S (±0.8 kJ/mol)

- O=C(/C=C/CS)CCO: 0.0
- O=C(/C=C\CS)CCO: 5.5